Enthalpies of homolysis of CNC(C)c1conn1 (calculated, isolated molecules, 298.15 K, some bonds left out, ±2 kJ/mol)

bond  radicals formed                          enthalpy of homolysis (kJ/mol)
C-N   C[NH] + C[CH]c1conn1                     305.3
C-C   CN[CH]c1conn1 + methyl radical, [CH3]    306.1
C-N   methyl radical, [CH3] + CC([NH])c1conn1  343.2
C-H   CN[C](C)c1conn1 + hydrogen atom, [H]     348.0
C-H   [CH2]NC(C)c1conn1 + hydrogen atom, [H]   389.0
N-H   C[N]C(C)c1conn1 + hydrogen atom, [H]     397.5
C-H   [CH2]C(NC)c1conn1 + hydrogen atom, [H]   430.5
C-C   C[CH]NC + [c]1conn1                      443.4